Deprotonation enthalpies (computed, isolated molecules, 298.15 K, ±0.02 eV)

O=C1CC(C(=O)O)CO1

ion formed: atom; deprotonation enthalpy (eV)
O=C1CC(C(=O)[O-])CO1: O; 14.340
O=C1C[C-](C(=O)O)CO1: C; 15.299
O=C1[CH-]C(C(=O)O)CO1: C; 15.636

C=CCNC(=O)NCO

C=CC[N-]C(=O)NCO: N; 15.288
C=CCNC(=O)[N-]CO: N; 15.306
C=CCNC(=O)NC[O-]: O; 15.423